Computed isomers (gas phase, 298.15 K)

C13H19O2P (±0.03 eV)

{"isomer": "CC(=O)O[C@@H](CP(C)C)c1ccc(C)cc1", "delta_h_relative_to_the_lowest_isomer_listed_ev": 0.000}
{"isomer": "C[C@@H](CP(C)C)OC(=O)Cc1ccccc1", "delta_h_relative_to_the_lowest_isomer_listed_ev": 0.121}
{"isomer": "CP(C)CC(=O)C[C@@H](O)Cc1ccccc1", "delta_h_relative_to_the_lowest_isomer_listed_ev": 0.445}
{"isomer": "COc1ccc([C@@H](CC=O)CP(C)C)cc1", "delta_h_relative_to_the_lowest_isomer_listed_ev": 1.238}

C7H16BrN3 (±0.009 eV)

{"isomer": "CCN1CCC[C@@H](NN)[C@H]1Br", "delta_h_relative_to_the_lowest_isomer_listed_ev": 0.000}
{"isomer": "CCN1CCC[C@@H](NN)[C@@H]1Br", "delta_h_relative_to_the_lowest_isomer_listed_ev": 0.148}

C5H8BrClO2 (±0.018 eV)

{"isomer": "CC(=O)O[C@@H](CCl)CBr", "delta_h_relative_to_the_lowest_isomer_listed_ev": 0.000}
{"isomer": "CC(=O)OCC[C@@H](Cl)Br", "delta_h_relative_to_the_lowest_isomer_listed_ev": 0.132}
{"isomer": "O=C(CBr)C[C@@H](O)CCl", "delta_h_relative_to_the_lowest_isomer_listed_ev": 0.531}

C10H9BO3 (±0.03 eV)

{"isomer": "OB(O)c1ccc(-c2ccco2)cc1", "delta_h_relative_to_the_lowest_isomer_listed_ev": 0.000}
{"isomer": "OB(O)c1cccc(-c2ccco2)c1", "delta_h_relative_to_the_lowest_isomer_listed_ev": 0.006}

C13H16O2 (±0.011 eV)

{"isomer": "CC(=O)C[C@@H](O)/C=C/c1ccc(C)cc1", "delta_h_relative_to_the_lowest_isomer_listed_ev": 0.000}
{"isomer": "CC(=O)C[C@@H](O)/C=C\\c1ccc(C)cc1", "delta_h_relative_to_the_lowest_isomer_listed_ev": 0.111}

C6H10O3 (±0.008 eV)

{"isomer": "C[C@@H](O)/C=C/C(=O)CO", "delta_h_relative_to_the_lowest_isomer_listed_ev": 0.000}
{"isomer": "C[C@@H](O)/C=C\\C(=O)CO", "delta_h_relative_to_the_lowest_isomer_listed_ev": 0.026}